Reaction energies (computed, isolated molecules, 298.15 K, from a machine-learned potential, ±3 kJ/mol)

reaction,reaction enthalpy (kJ/mol)
C#CCCCCCF + C (methane) ⇌ C#CCC (ethylacetylene) + CCCCF,12.3
C#CCCCCCF + ClCl (chlorine) ⇌ C#CC(Cl)CCCCF + Cl (hydrogen chloride),-112.6
C#CCCCCCF + [H][H] (hydrogen) ⇌ C=CCCCCCF,-165.7
C#CCCCCCF + ClCl (chlorine) ⇌ C#CCCCCC(F)Cl + Cl (hydrogen chloride),-131.5
C#CCCCCCN + C (methane) ⇌ C#CCC (ethylacetylene) + CCCCN,12.4
C#CCCCCCN + ClCl (chlorine) ⇌ C#CCCCC(Cl)CN + Cl (hydrogen chloride),-138.6
C#CCCCCCN + ClCl (chlorine) ⇌ C#CC(Cl)CCCCN + Cl (hydrogen chloride),-113.3
C#CCCCCCN + [H][H] (hydrogen) ⇌ C=CCCCCCN,-165.5
C#CCCCCCc1ccccc1 + ClCl (chlorine) ⇌ C#CCCCCCc1ccc(Cl)cc1 + Cl (hydrogen chloride),-123.4
C#CCCCCCc1ccccc1 + ClCl (chlorine) ⇌ C#CCCCCC(Cl)c1ccccc1 + Cl (hydrogen chloride),-126.5
C#CCCCCCc1ccccc1 + ClCl (chlorine) ⇌ C#CCCCCCc1cccc(Cl)c1 + Cl (hydrogen chloride),-124.6
C#CCCCCCc1ccccc1 + O[N+](=O)[O-] (nitric acid) ⇌ C#CCCCCCc1ccccc1[N+](=O)[O-] + O (water),-117.8
C#CCCCCF + ClCl (chlorine) ⇌ C#CC(Cl)CCCF + Cl (hydrogen chloride),-112.1
C#CCCCCF + ClCl (chlorine) ⇌ C#CCCCC(F)Cl + Cl (hydrogen chloride),-131.3
C#CCCCCF + [H][H] (hydrogen) ⇌ C=CCCCCF,-164.9
C#CCCCCF + C (methane) ⇌ C#CCCCC + CF (fluoromethane),26.7
C#CCCCCNC(C)=O + O (water) ⇌ C#CCCCCN + CC(=O)O (acetic acid),25.9
C#CCCCCNC(C)=O + C (methane) ⇌ C#CC (propyne) + CCCCNC(C)=O,10.6
C#CCCCCNC(C)=O + [H][H] (hydrogen) ⇌ C=CCCCCNC(C)=O,-164.8
C#CCCCCNC(C)=O + ClCl (chlorine) ⇌ C#CCCC(Cl)CNC(C)=O + Cl (hydrogen chloride),-137.8
C#CCCCCO + ClCl (chlorine) ⇌ C#CCC(Cl)CCO + Cl (hydrogen chloride),-131.1
C#CCCCCO ⇌ C#CCCC=C + O (water),37.1
C#CCCCCO + C (methane) ⇌ C#CCCCC + CO (methanol),24.6
C#CCCCCO + ClCl (chlorine) ⇌ C#CC(Cl)CCCO + Cl (hydrogen chloride),-113.1
C#CCCCCS(C)(=O)=O + ClCl (chlorine) ⇌ C#CCC(Cl)CCS(C)(=O)=O + Cl (hydrogen chloride),-126.9
C#CCCCCS(C)(=O)=O + [H][H] (hydrogen) ⇌ C=CCCCCS(C)(=O)=O,-164.9
C#CCCCCS(C)(=O)=O + C (methane) ⇌ C#CC (propyne) + CCCCS(C)(=O)=O,11.5
C#CCCCCS(C)(=O)=O + ClCl (chlorine) ⇌ C#CC(Cl)CCCS(C)(=O)=O + Cl (hydrogen chloride),-108.9
C#CCCCC[Si](C)(C)C + C (methane) ⇌ C#CCC (ethylacetylene) + CCC[Si](C)(C)C,13.6
C#CCCCC[Si](C)(C)C + ClCl (chlorine) ⇌ C#CCCCC[Si](C)(C)CCl + Cl (hydrogen chloride),-109.4
C#CCCCC[Si](C)(C)C + C (methane) ⇌ C#C (acetylene) + CCCCC[Si](C)(C)C,31.5
C#CCCCC[Si](C)(C)C + ClCl (chlorine) ⇌ C#CC(Cl)CCC[Si](C)(C)C + Cl (hydrogen chloride),-113.6